**Geometry, computed (isolated molecules, Å, at the energy minimum)**

C[C@@H]1CCCC[C@H]1N(CC(F)(F)F)[C@@H]1CC[C@@H](O)OCS1, C14H24F3NO2S:

45
C[C@@H]1CCCC[C@H]1N(CC(F)(F)F)[C@@H]1CC[C@@H](O)OCS1
C 2.3538 0.4949 -0.1760
O -3.5261 -1.4208 2.1988
C 0.1125 -2.3513 -2.0104
H -1.5036 1.6150 -1.6194
C 2.8957 2.9116 -0.5297
H 3.7070 1.2733 -1.6551
H -1.9132 -2.5935 0.4122
H -1.0668 -3.6012 1.5618
H -0.3836 2.0429 -2.9212
H 4.3190 1.3635 -0.0127
H 2.1467 0.6574 0.8862
H 2.6690 3.1485 0.5143
C -1.4958 -2.6100 1.4166
C -2.6549 -2.5113 2.3948
O -2.1132 -2.4982 3.6938
H -3.7319 0.5579 2.4396
S -2.1780 0.4193 0.7070
C -0.6109 -1.0897 -1.5832
H -0.7393 -0.4920 -2.4887
H -2.8460 -2.5501 4.3120
N 0.0874 -0.3733 -0.5569
H -1.6066 -1.3788 -1.2491
F 1.3353 -2.0893 -2.4928
C 1.0593 0.6411 -0.9781
H 0.2205 2.3228 0.0613
H -2.2020 -0.0856 3.0610
C -2.9269 -0.1472 2.2500
H 0.1397 0.4610 1.2861
H 2.7044 -0.5330 -0.2788
H -1.0266 3.2893 -1.8549
F -0.5706 -2.9771 -2.9787
C -0.6694 2.2599 -1.8891
C 3.4217 1.4862 -0.6204
H 1.2482 4.0783 -1.3097
C -0.3876 -1.5697 1.6017
H 0.5749 -2.0178 1.3560
H 3.6540 3.6229 -0.8598
F 0.2690 -3.2218 -1.0073
C -0.4646 -0.2810 0.7703
C 0.5280 2.0827 -0.9637
C 1.6351 3.0590 -1.3688
H 1.3021 0.3995 -2.0179
H -3.3083 -3.3750 2.2630
H -0.3419 -1.3003 2.6568
H 1.8847 2.8809 -2.4211

Rotational constants (GHz): 0.358, 0.207, 0.164

OCCNc1cccc(Cl)c1, C8H10ClNO:

21
OCCNc1cccc(Cl)c1
C 2.7465 -0.1947 -1.9393
H 0.4592 2.2046 -1.1965
C -1.2954 -0.5530 1.1605
H -2.0993 0.6664 2.7218
H 2.4034 1.7987 -2.6463
C 2.2816 -1.1674 -1.0718
N -0.5589 0.5338 0.5529
H -1.6574 -1.2708 0.4142
H 3.6033 -0.3839 -2.5667
H -0.6534 -1.0901 1.8602
H -3.0327 -0.8082 2.3763
C -2.4647 0.0100 1.9288
H -3.9707 1.1730 1.4868
C 2.0676 1.0219 -1.9741
H 0.8581 -1.7658 0.4017
C 0.5128 0.2596 -0.2844
C 0.9712 1.2520 -1.1631
O -3.2653 0.7395 1.0057
H -1.1771 1.2420 0.1880
Cl 3.0924 -2.6994 -1.0048
C 1.1788 -0.9682 -0.2499

Rotational constants (GHz): 1.901, 0.445, 0.367